Bond dissociation enthalpy by substituent (calculated, isolated molecules, 298.15 K, machine-learned potential, ±2 kJ/mol):

substituent  molecule                   product                            bond dissociation enthalpy (kJ/mol)
tert-butyl   CC(C)(C)CC(O)COS(C)(=O)=O  CC(C)(C)CC([O])COS(C)(=O)=O + [H]  448
acetyl       CC(=O)CC(O)COS(C)(=O)=O    CC(=O)CC([O])COS(C)(=O)=O + [H]    452
ethyl        CCCC(O)COS(C)(=O)=O        CCCC([O])COS(C)(=O)=O + [H]        453
H            CC(O)COS(C)(=O)=O          CC([O])COS(C)(=O)=O + [H]          455
methoxy      COCC(O)COS(C)(=O)=O        COCC([O])COS(C)(=O)=O + [H]        456
amino        CS(=O)(=O)OCC(O)CN         CS(=O)(=O)OCC([O])CN + [H]         459
chloro       CS(=O)(=O)OCC(O)CCl        CS(=O)(=O)OCC([O])CCl + [H]        459
ethynyl      C#CCC(O)COS(C)(=O)=O       C#CCC([O])COS(C)(=O)=O + [H]       462